## Bonds broken and formed, computed (isolated molecules, 298.15 K, bond dissociation enthalpies in kJ/mol, ±2 kJ/mol)

CC(=O)OCC=CCOO + OO (hydrogen peroxide) → CC(=O)OCO + OC=CCOO
Broken: C-C in CC(=O)OCC=CCOO 424.0, O-O in OO (hydrogen peroxide) 209.5
Formed: C-O in CC(=O)OCO 421.3, C-O in OC=CCOO 469.2
ΔH = 633.5 - 890.5 = -257.0 kJ/mol

C#CC=CCF + O (water) → OC=CCF + C#C (acetylene)
Broken: C-C in C#CC=CCF 579.7, O-H in O (water) 496.4
Formed: C-O in OC=CCF 463.4, C-H in C#C (acetylene) 557.2
ΔH = 1076.1 - 1020.6 = 55.5 kJ/mol